## Conformers of C=C[C@H](C#N)C[C@H](C=C)c1ccncc1, calculated (isolated molecules, atoms numbered as in the SMILES, hydrogens last, machine-learned potential, ±0.1 kcal/mol)

conformer	shape	ΔE (kcal/mol)
1	C1-C2-C3-C4 3°; C2-C3-C6-C7 -178°; C3-C6-C7-C8 -179°; C6-C7-C8-C9 -3°; C6-C7-C10-C11 -106°	0.00
2	C1-C2-C3-C4 -125°; C2-C3-C6-C7 178°; C3-C6-C7-C8 -180°; C6-C7-C8-C9 -2°; C6-C7-C10-C11 -106°	0.54
3	C1-C2-C3-C4 -125°; C2-C3-C6-C7 179°; C3-C6-C7-C8 180°; C6-C7-C8-C9 112°; C6-C7-C10-C11 63°	0.74
4	C1-C2-C3-C4 127°; C2-C3-C6-C7 179°; C3-C6-C7-C8 180°; C6-C7-C8-C9 113°; C6-C7-C10-C11 63°	1.48
5	C1-C2-C3-C4 -122°; C2-C3-C6-C7 -67°; C3-C6-C7-C8 -64°; C6-C7-C8-C9 120°; C6-C7-C10-C11 -120°	1.65